## Enthalpies of homolysis, computed (isolated molecules, 298.15 K, machine-learned potential, ±0.02 eV)

### CC(=O)NC1CC(Cc2ccccc2)CO1

bond	radicals formed	enthalpy of homolysis (eV)
C-C	methyl radical ([CH3]) + O=[C]NC1CC(Cc2ccccc2)CO1	3.819
C-N	acetyl radical (C[C]=O) + [NH]C1CC(Cc2ccccc2)CO1	4.156
C-N	CC([NH])=O + [CH]1CC(Cc2ccccc2)CO1	4.103
C-C	CC(=O)NC1C[CH]CO1 + benzyl radical ([CH2]c1ccccc1)	3.325
C-C	[CH2]C1COC(NC(C)=O)C1 + phenyl radical ([c]1ccccc1)	4.464
C-H	[CH2]C(=O)NC1CC(Cc2ccccc2)CO1 + hydrogen atom ([H])	4.270
N-H	CC(=O)[N]C1CC(Cc2ccccc2)CO1 + hydrogen atom ([H])	4.637
C-H	CC(=O)N[C]1CC(Cc2ccccc2)CO1 + hydrogen atom ([H])	4.028
C-H	CC(=O)NC1[CH]C(Cc2ccccc2)CO1 + hydrogen atom ([H])	4.251
C-H	CC(=O)NC1C[C](Cc2ccccc2)CO1 + hydrogen atom ([H])	4.153
C-H	CC(=O)NC1CC([CH]c2ccccc2)CO1 + hydrogen atom ([H])	3.863
C-H	CC(=O)NC1CC(Cc2[c]cccc2)CO1 + hydrogen atom ([H])	4.877
C-H	CC(=O)NC1CC(Cc2c[c]ccc2)CO1 + hydrogen atom ([H])	4.879
C-H	CC(=O)NC1CC(Cc2cc[c]cc2)CO1 + hydrogen atom ([H])	4.903
C-H	CC(=O)NC1CC(Cc2ccccc2)[CH]O1 + hydrogen atom ([H])	4.027

### O=C(Cl)c1nnon1

bond	radicals formed	enthalpy of homolysis (eV)
C-Cl	O=[C]c1nnon1 + chlorine atom ([Cl])	3.580
C-C	O=[C]Cl + [c]1nnon1	4.356

### CC(=O)c1cccc(CCCl)c1

bond	radicals formed	enthalpy of homolysis (eV)
C-C	methyl radical ([CH3]) + O=[C]c1cccc(CCCl)c1	3.693
C-C	acetyl radical (C[C]=O) + ClCCc1c[c]ccc1	4.239
C-C	CC(=O)c1c[c]ccc1 + [CH2]CCl	4.453
C-C	[CH2]c1cccc(C(C)=O)c1 + [CH2]Cl	3.330
C-Cl	[CH2]Cc1cccc(C(C)=O)c1 + chlorine atom ([Cl])	3.691
C-H	[CH2]C(=O)c1cccc(CCCl)c1 + hydrogen atom ([H])	4.191
C-H	CC(=O)c1[c]ccc(CCCl)c1 + hydrogen atom ([H])	4.863
C-H	CC(=O)c1c[c]cc(CCCl)c1 + hydrogen atom ([H])	4.897
C-H	CC(=O)c1cc[c]c(CCCl)c1 + hydrogen atom ([H])	4.888
C-H	CC(=O)c1cccc([CH]CCl)c1 + hydrogen atom ([H])	3.832
C-H	CC(=O)c1cccc(C[CH]Cl)c1 + hydrogen atom ([H])	4.247
C-H	CC(=O)c1[c]c(CCCl)ccc1 + hydrogen atom ([H])	4.854

### COC(N)C(=O)NCC(N)=O

bond	radicals formed	enthalpy of homolysis (eV)
C-O	methyl radical ([CH3]) + NC(=O)CNC(=O)C(N)[O]	3.650
C-O	methoxy radical (C[O]) + N[CH]C(=O)NCC(N)=O	3.332
C-N	CO[CH]C(=O)NCC(N)=O + amino radical ([NH2])	3.479
C-C	CO[CH]N + NC(=O)CN[C]=O	3.688
C-N	COC(N)[C]=O + [NH]CC(N)=O	4.283
C-N	COC(N)C([NH])=O + [CH2]C(N)=O	4.215
C-C	[CH2]NC(=O)C(N)OC + N[C]=O	3.555
C-N	COC(N)C(=O)NC[C]=O + amino radical ([NH2])	4.407
C-H	[CH2]OC(N)C(=O)NCC(N)=O + hydrogen atom ([H])	4.241
C-H	CO[C](N)C(=O)NCC(N)=O + hydrogen atom ([H])	3.736
N-H	COC([NH])C(=O)NCC(N)=O + hydrogen atom ([H])	4.406
N-H	COC(N)C(=O)[N]CC(N)=O + hydrogen atom ([H])	4.863
C-H	COC(N)C(=O)N[CH]C(N)=O + hydrogen atom ([H])	3.766
N-H	COC(N)C(=O)NCC([NH])=O + hydrogen atom ([H])	5.003

### ClCC1CCC1CCl

bond	radicals formed	enthalpy of homolysis (eV)
C-Cl	chlorine atom ([Cl]) + [CH2]C1CCC1CCl	3.663
C-C	[CH2]Cl + ClCC1[CH]CC1	3.928
C-H	Cl[CH]C1CCC1CCl + hydrogen atom ([H])	4.179
C-H	ClC[C]1CCC1CCl + hydrogen atom ([H])	4.245
C-H	ClCC1[CH]CC1CCl + hydrogen atom ([H])	4.356

### NCc1ccnc(B(O)O)c1

bond	radicals formed	enthalpy of homolysis (eV)
C-N	amino radical ([NH2]) + [CH2]c1ccnc(B(O)O)c1	3.220
C-C	[CH2]N + OB(O)c1c[c]ccn1	4.125
C-B	NCc1c[c]ncc1 + O[B]O	5.010
B-O	NCc1ccnc([B]O)c1 + hydroxyl radical ([OH])	6.716
N-H	[NH]Cc1ccnc(B(O)O)c1 + hydrogen atom ([H])	4.334
C-H	N[CH]c1ccnc(B(O)O)c1 + hydrogen atom ([H])	3.428
C-H	NCc1[c]cnc(B(O)O)c1 + hydrogen atom ([H])	4.923
C-H	NCc1c[c]nc(B(O)O)c1 + hydrogen atom ([H])	4.660
O-H	NCc1ccnc(B([O])O)c1 + hydrogen atom ([H])	5.236
C-H	NCc1[c]c(B(O)O)ncc1 + hydrogen atom ([H])	4.915